Computed bonds broken and formed (gas phase, 298.15 K, bond dissociation enthalpies in kcal/mol, ±0.5 kcal/mol)

CN=CCC1CC1 + OO -> OCN=CCC1CC1 + O
Broken: C-H in CN=CCC1CC1 89.0, O-O in OO 50.1
Formed: C-O in OCN=CCC1CC1 85.3, H-O in O 118.6
ΔH = 139.1 - 203.9 = -64.8 kcal/mol